## Calculated tautomeric equilibria (gas phase, 298.15 K, ±0.4 kcal/mol)

| tautomer A | tautomer B | ΔH (A to B) (kcal/mol) | ΔG (A to B) (kcal/mol) |
| --- | --- | --- | --- |
| C#CC(C)OC(=C)O | C#CC(C)OC(C)=O | -25.9 | -26.5 |
| C=C(O)OC(C)C(=C)C | C=C(C)C(C)OC(C)=O | -25.2 | -26.2 |
| C=CCC(C)OC(=C)O | C=CCC(C)OC(C)=O | -26.6 | -27.2 |
| C=C(O)OC(C)B(O)O | CC(=O)OC(C)B(O)O | -27.1 | -27.2 |
| C=C(O)OC(C)Br | CC(=O)OC(C)Br | -25.5 | -26.1 |
| C=C(O)OC(C)C(C)C | CC(=O)OC(C)C(C)C | -26.4 | -27.2 |
| C=C(O)OC(C)C(F)F | CC(=O)OC(C)C(F)F | -26.8 | -27.5 |
| C=C(O)OC(C)=C(N)O | CC(=O)OC(C)C(N)=O | -49.9 | -49.4 |
| C=C(O)OC(C)C(=N)O | CC(=O)OC(C)C(N)=O | -38.0 | -38.5 |
| C=C(O)OC(C)C(N)=O | CC(=O)OC(C)C(N)=O | -25.5 | -25.9 |
| CC(=O)OC(C)=C(N)O | CC(=O)OC(C)C(N)=O | -25.9 | -24.8 |